Conformers (computed, gas phase, atoms numbered as in the SMILES, hydrogens last, machine-learned potential, ±0.1 kcal/mol):

NS(=O)(=O)[C@@H]1Cc2nscc2N1:

| conformer | shape | energy above the lowest (kcal/mol) |
| --- | --- | --- |
| 1 | H13-N1-S2-O3 4°; N1-S2-C5-C6 51° | 0.00 |
| 2 | H13-N1-S2-O3 -47°; N1-S2-C5-C6 51° | 0.09 |
| 3 | H13-N1-S2-O3 -147°; N1-S2-C5-C6 58° | 1.16 |
| 4 | H13-N1-S2-O3 2°; N1-S2-C5-C6 -72° | 1.18 |
| 5 | H13-N1-S2-O3 3°; N1-S2-C5-C6 170° | 2.23 |

CON1C[C@@H](N)CC1=O:

| conformer | shape | energy above the lowest (kcal/mol) |
| --- | --- | --- |
| 1 | C1-O2-N3-C4 131°; C4-C5-N6-H16 69° | 0.00 |
| 2 | C1-O2-N3-C4 -130°; C4-C5-N6-H16 -62° | 0.04 |
| 3 | C1-O2-N3-C4 133°; C4-C5-N6-H16 55° | 0.07 |
| 4 | C1-O2-N3-C4 -125°; C4-C5-N6-H16 174° | 0.36 |
| 5 | C1-O2-N3-C4 -93°; C4-C5-N6-H16 -172° | 1.12 |